Bonds broken and formed, calculated (isolated molecules, 298.15 K, bond dissociation enthalpies in kJ/mol, ±3 kJ/mol)

CCc1cccc(N)c1S(=O)(=O)c1cc(C(F)(F)F)on1 + S → CS + Cc1cccc(N)c1S(=O)(=O)c1cc(C(F)(F)F)on1
Broken: C-C in CCc1cccc(N)c1S(=O)(=O)c1cc(C(F)(F)F)on1 323, S-H in S 380
Formed: C-S in CS 311, C-H in Cc1cccc(N)c1S(=O)(=O)c1cc(C(F)(F)F)on1 376
ΔH = 703 - 687 = 16 kJ/mol